**Reaction energies, computed (gas phase, 298.15 K, ±0.6 kcal/mol)**

reaction: type; heat of reaction (kcal/mol)
O=CC=CC(F)F + hydrogen chloride (Cl) = O=CC(Cl)CC(F)F: addition of hydrogen chloride to the C=C bond; -13.8
O=CC=CC(F)F + methane (C) = acrolein (C=CC=O) + CC(F)F: exchange of groups with methane; -0.3
O=CC=CC(F)F + hydroxylamine (NO) = ON=CC=CC(F)F + water (O): oxime formation; -15.4
O=CC=CC(F)F + water (O) = O=CCC(O)C(F)F: addition of water to the C=C bond; -12.2
O=CC=CC1CCC1 + hydroxylamine (NO) = ON=CC=CC1CCC1 + water (O): oxime formation; -13.4
O=CC=CC1CCC1 + hydrogen bromide (Br) = O=CCC(Br)C1CCC1: addition of hydrogen bromide to the C=C bond; -14.1
O=CC=CC1CCC1 + methane (C) = acrolein (C=CC=O) + methylcyclobutane (CC1CCC1): exchange of groups with methane; 6.6
O=CC=CC1CCC1 + hydrogen bromide (Br) = O=CC(Br)CC1CCC1: addition of hydrogen bromide to the C=C bond; -11.7
O=CC=CC1CO1 + methane (C) = acrolein (C=CC=O) + methyloxirane (CC1CO1): exchange of groups with methane; 5.1
O=CC=CC1CO1 + water (O) = O=CC=CC(O)CO: opening of the epoxide with water; -21.5
O=CC=CC1CO1 + bromine (BrBr) = O=CC(Br)C(Br)C1CO1: addition of bromine to the C=C bond; -21.8
O=CC=CC1CO1 + methanol (CO) = COC(O)C=CC1CO1: addition of methanol to the carbonyl group; -7.8
O=CC=CCC(=O)O + methylamine (CN) = CNC(=O)CC=CC=O + water (O): condensation of the acid with methylamine; -7.0
O=CC=CCC(=O)O + hydrogen cyanide (C#N) = N#CC(O)C=CCC(=O)O: addition of hydrogen cyanide to the carbonyl group; -9.0
O=CC=CCC(=O)O = CC=CC=O + carbon dioxide (O=C=O): loss of carbon dioxide; -8.8
O=CC=CCC(=O)O + hydrogen chloride (Cl) = O=CC(Cl)CCC(=O)O: addition of hydrogen chloride to the C=C bond; -12.1
O=CC=CCCO + methane (C) = CCC=CC=O + methanol (CO): exchange of groups with methane; 5.5
O=CC=CCCO + bromine (BrBr) = O=CC(Br)C(Br)CCO: addition of bromine to the C=C bond; -22.4
O=CC=CCCO + hydrogen bromide (Br) = O=CC(Br)CCCO: addition of hydrogen bromide to the C=C bond; -12.6
O=CC=CCCO = O=CC=CCC=O + hydrogen ([H][H]): loss of hydrogen from the alcohol; 18.2
O=CC=CCl + methanol (CO) = COC(O)C=CCl: addition of methanol to the carbonyl group; -9.0
O=CC=CCl + water (O) = OC(O)C=CCl: hydration of the carbonyl group; -4.2
O=CC=CCl + methylamine (CN) = CN=CC=CCl + water (O): imine formation with methylamine; -6.3
O=CC=CCl + hydrogen chloride (Cl) = O=CCC(Cl)Cl: addition of hydrogen chloride to the C=C bond; -9.8
O=CC=CN[N+](=O)[O-] + hydrogen peroxide (OO) = O=C(O)C=CN[N+](=O)[O-] + water (O): oxidation of the C(=O)-H group with hydrogen peroxide; -87.7
O=CC=CN[N+](=O)[O-] + methane (C) = formaldehyde (C=O) + CC=CN[N+](=O)[O-]: exchange of groups with methane; 17.1
O=CC=CN[N+](=O)[O-] + methylamine (CN) = CN=CC=CN[N+](=O)[O-] + water (O): imine formation with methylamine; -6.7
O=CC=CN[N+](=O)[O-] + water (O) = O=[N+]([O-])NC=CC(O)O: hydration of the carbonyl group; -1.0
O=CC=CO + methane (C) = vinyl alcohol (C=CO) + acetaldehyde (CC=O): exchange of groups with methane; 14.2
O=CC=CO + methanol (CO) = COC(O)C=CO: addition of methanol to the carbonyl group; -3.4
O=CC=CO + hydrogen peroxide (OO) = O=C(O)C=CO + water (O): oxidation of the C(=O)-H group with hydrogen peroxide; -87.4
O=CC=CO + bromine (BrBr) = O=CC(Br)C(O)Br: addition of bromine to the C=C bond; -13.3
O=CC=COS(=O)(=O)O + water (O) = O=CCC(O)OS(=O)(=O)O: addition of water to the C=C bond; -20.1
O=CC=COS(=O)(=O)O + methylamine (CN) = CN=CC=COS(=O)(=O)O + water (O): imine formation with methylamine; -12.3
O=CC=COS(=O)(=O)O + hydrogen bromide (Br) = O=CC(Br)COS(=O)(=O)O: addition of hydrogen bromide to the C=C bond; -14.5
O=CC=COS(=O)(=O)O + methane (C) = C=COS(=O)(=O)O + acetaldehyde (CC=O): exchange of groups with methane; 5.3
O=CC=CO[N+](=O)[O-] + methane (C) = C=CO[N+](=O)[O-] + acetaldehyde (CC=O): exchange of groups with methane; 5.4
O=CC=CO[N+](=O)[O-] + hydrogen chloride (Cl) = O=CCC(Cl)O[N+](=O)[O-]: addition of hydrogen chloride to the C=C bond; -12.1
O=CC=CO[N+](=O)[O-] + hydrogen chloride (Cl) = O=CC(Cl)CO[N+](=O)[O-]: addition of hydrogen chloride to the C=C bond; -9.7
O=CC=CO[N+](=O)[O-] + hydroxylamine (NO) = O=[N+]([O-])OC=CC=NO + water (O): oxime formation; -13.5
O=CC=CP(=O)(O)O + methane (C) = C=CP(=O)(O)O + acetaldehyde (CC=O): exchange of groups with methane; 4.4
O=CC=CP(=O)(O)O + 1,3-butadiene (C=CC=C) = O=CC1CC=CCC1P(=O)(O)O: Diels-Alder reaction with 1,3-butadiene; -42.8
O=CC=CP(=O)(O)O + hydrogen bromide (Br) = O=CC(Br)CP(=O)(O)O: addition of hydrogen bromide to the C=C bond; -18.6
O=CC=CP(=O)(O)O + bromine (BrBr) = O=CC(Br)C(Br)P(=O)(O)O: addition of bromine to the C=C bond; -20.7
O=CC=C[SiH3] + hydrogen cyanide (C#N) = N#CC(O)C=C[SiH3]: addition of hydrogen cyanide to the carbonyl group; -9.5
O=CC=C[SiH3] + water (O) = O=CC(O)C[SiH3]: addition of water to the C=C bond; -9.5
O=CC=C[SiH3] + methanol (CO) = COC(O)C=C[SiH3]: addition of methanol to the carbonyl group; -8.9
O=CC=C[SiH3] + hydrogen bromide (Br) = O=CCC([SiH3])Br: addition of hydrogen bromide to the C=C bond; -12.6